**Proton affinities (computed, gas phase, 298.15 K, from a machine-learned potential, ±2 kJ/mol)**

OCC=Cc1cccc(Br)c1

ion formed: atom; proton affinity (kJ/mol)
- [OH2+]CC=Cc1cccc(Br)c1: O; 798.3

OCCC=Cc1cccc(C2CC2)c1

- [OH2+]CCC=Cc1cccc(C2CC2)c1: O; 831.0

OCCC=Cc1cccc(S)c1

- [OH2+]CCC=Cc1cccc(S)c1: O; 811.3
- OCCC=Cc1cccc([SH2+])c1: S; 803.5

OCCc1cccc(C=CB(O)O)c1

- OB(O)C=Cc1cccc(CC[OH2+])c1: O; 873.1
- OCCc1cccc(C=CB(O)[OH2+])c1: O; 798.2

OCc1cccc(C=CCF)c1

- [OH2+]Cc1cccc(C=CCF)c1: O; 814.0

Oc1cccc(C=CCCl)c1

- [OH2+]c1cccc(C=CCCl)c1: O; 745.7